Conformers (calculated, isolated molecules, atoms numbered as in the SMILES, hydrogens last, ±0.1 kcal/mol):

NCc1cc2cccc(C(=O)O)c2[nH]1

conformer,shape,relative energy (kcal/mol)
1,H15-N1-C2-C3 -173°; N1-C2-C3-C4 -141°; C8-C9-C10-O11 179°; C9-C10-O12-H23 180°; hydrogen bond N14-H···O11 2.23 Å,0.00
2,H15-N1-C2-C3 55°; N1-C2-C3-C4 -108°; C8-C9-C10-O11 180°; C9-C10-O12-H23 -180°; hydrogen bond N14-H···O11 2.17 Å,1.10
3,H15-N1-C2-C3 -67°; N1-C2-C3-C4 -16°; C8-C9-C10-O11 -179°; C9-C10-O12-H23 -180°; hydrogen bond N14-H···O11 2.18 Å,1.54
4,H15-N1-C2-C3 -70°; N1-C2-C3-C4 142°; C8-C9-C10-O11 1°; C9-C10-O12-H23 180°,1.55
5,H15-N1-C2-C3 -61°; N1-C2-C3-C4 -106°; C8-C9-C10-O11 0°; C9-C10-O12-H23 180°,3.34

NCc1cc2cccc(C(F)(F)F)c2[nH]1

conformer,shape,relative energy (kcal/mol)
1,H16-N1-C2-C3 71°; N1-C2-C3-C4 -145°; C8-C9-C10-F11 11°,0.00
2,H16-N1-C2-C3 -65°; N1-C2-C3-C4 -108°; C8-C9-C10-F11 -17°,2.13
3,H16-N1-C2-C3 174°; N1-C2-C3-C4 -17°; C8-C9-C10-F11 -176°,3.02

NCc1cc2cccc(CN)c2[nH]1

conformer,shape,relative energy (kcal/mol)
1,H14-N1-C2-C3 -176°; N1-C2-C3-C4 -142°; C8-C9-C10-N11 -139°; C9-C10-N11-H24 62°,0.00
2,H14-N1-C2-C3 55°; N1-C2-C3-C4 -107°; C8-C9-C10-N11 -139°; C9-C10-N11-H24 63°; hydrogen bond N13-H···N11 2.28 Å,0.77
3,H14-N1-C2-C3 -63°; N1-C2-C3-C4 -17°; C8-C9-C10-N11 -139°; C9-C10-N11-H24 62°; hydrogen bond N13-H···N11 2.29 Å,1.59
4,H14-N1-C2-C3 -171°; N1-C2-C3-C4 -144°; C8-C9-C10-N11 100°; C9-C10-N11-H24 56°,2.31
5,H14-N1-C2-C3 -172°; N1-C2-C3-C4 -142°; C8-C9-C10-N11 72°; C9-C10-N11-H24 55°,3.82

NCc1cc2cccc(N)c2[nH]1

conformer,shape,relative energy (kcal/mol)
1,H13-N1-C2-C3 171°; N1-C2-C3-C4 141°; C8-C9-N10-H21 12°,0.00
2,H13-N1-C2-C3 174°; N1-C2-C3-C4 144°; C8-C9-N10-H21 -134°,0.40
3,H13-N1-C2-C3 -53°; N1-C2-C3-C4 106°; C8-C9-N10-H21 128°,2.32
4,H13-N1-C2-C3 178°; N1-C2-C3-C4 -18°; C8-C9-N10-H21 -9°,2.78

NCc1cc2cccc(S)c2[nH]1

conformer,shape,relative energy (kcal/mol)
1,H13-N1-C2-C3 71°; N1-C2-C3-C4 -145°; C8-C9-S10-H21 107°,0.00
2,H13-N1-C2-C3 -53°; N1-C2-C3-C4 110°; C8-C9-S10-H21 -99°,1.83
3,H13-N1-C2-C3 -66°; N1-C2-C3-C4 -20°; C8-C9-S10-H21 -100°,2.23
4,H13-N1-C2-C3 -56°; N1-C2-C3-C4 -99°; C8-C9-S10-H21 102°,3.37

NCc1cccc2cc(-c3ccccc3)[nH]c12

conformer,shape,relative energy (kcal/mol)
1,H18-N1-C2-C3 -180°; N1-C2-C3-C4 -138°; C8-C9-C10-C11 26°; hydrogen bond N16-H···N1 2.27 Å,0.00
2,H18-N1-C2-C3 53°; N1-C2-C3-C4 102°; C8-C9-C10-C11 -155°,3.68
3,H18-N1-C2-C3 -54°; N1-C2-C3-C4 -70°; C8-C9-C10-C11 28°,5.32
4,H18-N1-C2-C3 59°; N1-C2-C3-C4 -180°; C8-C9-C10-C11 153°,7.36